# Computed geometry and vibrations of C[C@H]1CC[C@@H](B(O)O)[C@@H](N(C)C)C1, C9H20BNO2 (gas phase, Å, at the energy minimum)

33
C[C@H]1CC[C@@H](B(O)O)[C@@H](N(C)C)C1 C9H20BNO2
C 0.8124 -0.1555 1.0950
H -1.3217 -0.4958 1.0023
C -0.5899 -0.1787 -0.9843
H -1.4531 2.8359 2.3341
H -1.5816 -0.0146 -1.4061
H 0.7599 -0.0404 2.1831
H -2.0651 1.9515 -0.9961
O 3.2394 0.4441 0.6230
C -0.5771 0.1541 0.5072
H -0.1735 1.6905 2.7074
H -0.9316 -2.2752 -0.7820
H -1.1887 -1.7002 -3.1921
H -2.4860 2.9324 0.4005
H 0.0991 0.4950 -1.5072
B 1.9380 0.8642 0.6140
H -1.8576 1.1341 2.6345
H 3.8276 1.1542 0.3565
O 1.6545 2.1369 0.2389
C -0.2082 -1.9036 -2.7604
C 1.1833 -1.6199 0.8331
C -1.1180 1.8117 2.1854
H 0.4701 -2.2746 1.3449
H 0.0451 -2.9432 -2.9693
H 1.9363 -1.3479 -1.1629
N -0.9584 1.5643 0.7547
C -0.1906 -1.6265 -1.2647
C 1.1683 -1.9398 -0.6536
H -3.0198 1.2435 0.3244
H 1.4154 -2.9905 -0.8211
H 0.5212 -1.2725 -3.2714
C -2.1988 1.9329 0.0808
H 2.1672 -1.8220 1.2546
H 0.6818 2.2557 0.2968

Harmonic vibrations (cm^-1): 54, 74, 102, 129, 165, 179, 206, 230, 239, 268, 289, 323, 357, 368, 394, 406, 436, 450, 468, 505, 536, 578, 616, 660, 786, 806, 842, 905, 925, 933, 950, 974, 986, 998, 1030, 1042, 1063, 1084, 1092, 1111, 1123, 1127, 1155, 1176, 1182, 1197, 1237, 1242, 1280, 1284, 1298, 1313, 1329, 1341, 1351, 1380, 1386, 1390, 1410, 1414, 1428, 1438, 1444, 1476, 1489, 1494, 1499, 1502, 1505, 1506, 1509, 1514, 1527, 2899, 2961, 2968, 2993, 3006, 3012, 3017, 3021, 3026, 3067, 3084, 3094, 3097, 3100, 3101, 3107, 3147, 3149, 3400, 3850
Zero-point energy: 186.7 kcal/mol
Entropy at 298.15 K (vibrations below 60 cm^-1 counted as 60): 478.4 J/(mol K)
Rotational constants (GHz): 0.899, 0.707, 0.499